# Conformers, computed (isolated molecules, atoms numbered as in the SMILES, hydrogens last, from a machine-learned potential, ±0.1 kcal/mol)

## CCc1ccc2c(N)c[nH]c2c1

conformer: shape | ΔE (kcal/mol)
- 1: C1-C2-C3-C4 83°; C6-C7-N8-H20 -169° | 0.00
- 2: C1-C2-C3-C4 -76°; C6-C7-N8-H20 -167° | 0.00

## CCc1ccc2c(NC(C)=O)c[nH]c2c1

- 1: C1-C2-C3-C4 -78°; C6-C7-N8-C9 -179°; C7-N8-C9-C10 179° | 0.00
- 2: C1-C2-C3-C4 -76°; C6-C7-N8-C9 178°; C7-N8-C9-C10 -179° | 0.01
- 3: C1-C2-C3-C4 -78°; C6-C7-N8-C9 -74°; C7-N8-C9-C10 -10° | 1.99
- 4: C1-C2-C3-C4 -146°; C6-C7-N8-C9 178°; C7-N8-C9-C10 -1° | 5.01

## CCc1ccc2c(SC)c[nH]c2c1

- 1: C1-C2-C3-C4 78°; C6-C7-S8-C9 -76° | 0.00
- 2: C1-C2-C3-C4 -81°; C6-C7-S8-C9 -76° | 0.02
- 3: C1-C2-C3-C4 -138°; C6-C7-S8-C9 -75° | 0.87

## CN(C)c1c[nH]c2cc(Br)ccc12

- 1: C1-N2-C4-C5 119° | 0.00
- 2: C1-N2-C4-C5 -117° | 2.09

## CN(C)c1c[nH]c2cc(CO)ccc12

- 1: C1-N2-C4-C5 118°; C8-C9-C10-O11 -64°; C9-C10-O11-H26 -49° | 0.00
- 2: C1-N2-C4-C5 -9°; C8-C9-C10-O11 -6°; C9-C10-O11-H26 178° | 0.71
- 3: C1-N2-C4-C5 -116°; C8-C9-C10-O11 43°; C9-C10-O11-H26 54° | 1.88
- 4: C1-N2-C4-C5 -117°; C8-C9-C10-O11 -66°; C9-C10-O11-H26 -50° | 2.00
- 5: C1-N2-C4-C5 -173°; C8-C9-C10-O11 -58°; C9-C10-O11-H26 -51° | 3.83

## CN(C)c1c[nH]c2cc(Cl)ccc12

- 1: C1-N2-C4-C5 119° | 0.00
- 2: C1-N2-C4-C5 -116° | 2.09